Calculated vibrations (isolated molecules, harmonic)

C1C[C@H]2[C@@H]3SCC[C@H]3CC[C@@H]2N1, C10H17NS:

Frequencies (harmonic, cm-1): 75, 101, 122, 171, 194, 243, 269, 358, 366, 400, 445, 494, 504, 531, 624, 684, 697, 799, 802, 819, 840, 872, 896, 918, 939, 957, 979, 997, 1005, 1021, 1062, 1091, 1096, 1101, 1132, 1144, 1161, 1171, 1185, 1200, 1218, 1233, 1256, 1270, 1288, 1289, 1296, 1313, 1323, 1341, 1352, 1355, 1368, 1376, 1395, 1404, 1414, 1467, 1489, 1493, 1500, 1500, 1506, 1522, 2975, 2992, 3000, 3015, 3017, 3025, 3039, 3047, 3062, 3069, 3077, 3089, 3092, 3098, 3118, 3128, 3500
Zero-point energy: 164.1 kcal/mol
Entropy at 298.15 K (vibrations below 60 cm^-1 counted as 60): 422.1 J/(mol K)
Rotational constants (GHz): 1.461, 0.640, 0.467

C1C[C@H]2[C@H]3CCOC[C@H]3CC[C@@H]2N1, C11H19NO:

Frequencies (harmonic, cm-1): 28, 118, 129, 173, 216, 257, 289, 324, 344, 389, 406, 457, 513, 522, 559, 613, 645, 736, 776, 817, 833, 850, 876, 893, 896, 931, 948, 959, 1008, 1024, 1032, 1052, 1058, 1059, 1092, 1106, 1122, 1142, 1161, 1169, 1186, 1207, 1222, 1231, 1253, 1256, 1274, 1283, 1293, 1310, 1316, 1335, 1342, 1344, 1354, 1364, 1382, 1387, 1397, 1405, 1414, 1418, 1424, 1449, 1482, 1497, 1499, 1504, 1506, 1510, 1536, 2923, 2970, 2973, 2991, 3006, 3011, 3014, 3028, 3037, 3044, 3062, 3072, 3075, 3083, 3092, 3094, 3106, 3112, 3542
Zero-point energy: 184.6 kcal/mol
Entropy at 298.15 K (vibrations below 60 cm^-1 counted as 60): 425.3 J/(mol K)
Rotational constants (GHz): 1.607, 0.589, 0.486

C1C[C@H]2[C@H]3CCOC[C@@H]3CC[C@@H]2N1, C11H19NO:

Frequencies (harmonic, cm-1): 31, 66, 130, 158, 199, 222, 290, 336, 359, 376, 391, 428, 474, 495, 570, 597, 613, 731, 760, 815, 830, 846, 891, 900, 904, 948, 964, 983, 1003, 1006, 1033, 1053, 1056, 1105, 1127, 1131, 1131, 1148, 1161, 1170, 1188, 1197, 1209, 1230, 1250, 1262, 1282, 1288, 1298, 1303, 1315, 1327, 1338, 1352, 1356, 1371, 1376, 1390, 1396, 1400, 1408, 1413, 1424, 1447, 1484, 1492, 1501, 1505, 1509, 1514, 1537, 2926, 2965, 2973, 2981, 3015, 3016, 3023, 3028, 3030, 3040, 3061, 3069, 3072, 3078, 3092, 3094, 3105, 3111, 3542
Zero-point energy: 184.4 kcal/mol
Entropy at 298.15 K (vibrations below 60 cm^-1 counted as 60): 434.0 J/(mol K)
Rotational constants (GHz): 1.498, 0.596, 0.456

C1C[C@H]2[C@H](CC[C@@H]3SCC[C@H]23)CN1, C11H19NS:

Frequencies (harmonic, cm-1): 47, 95, 167, 189, 211, 240, 286, 314, 325, 377, 397, 422, 468, 483, 517, 578, 613, 642, 709, 758, 791, 812, 841, 867, 878, 894, 930, 945, 975, 992, 1004, 1025, 1036, 1037, 1056, 1088, 1097, 1111, 1136, 1151, 1156, 1173, 1189, 1202, 1216, 1227, 1261, 1267, 1279, 1301, 1306, 1316, 1330, 1335, 1350, 1355, 1368, 1371, 1384, 1387, 1388, 1408, 1434, 1481, 1485, 1488, 1493, 1498, 1505, 1505, 1516, 2928, 2943, 3012, 3022, 3031, 3035, 3038, 3039, 3041, 3052, 3058, 3071, 3080, 3081, 3084, 3090, 3092, 3122, 3536
Zero-point energy: 182.7 kcal/mol
Entropy at 298.15 K (vibrations below 60 cm^-1 counted as 60): 433.4 J/(mol K)
Rotational constants (GHz): 1.272, 0.527, 0.433

C1C[C@H]2[C@H](CC[C@@H]3SCC[C@@H]23)CN1, C11H19NS:

Frequencies (harmonic, cm-1): 77, 91, 132, 160, 201, 243, 251, 286, 322, 365, 375, 426, 466, 510, 528, 549, 574, 659, 700, 767, 793, 808, 836, 858, 893, 899, 939, 944, 975, 987, 995, 1002, 1041, 1050, 1068, 1083, 1104, 1121, 1130, 1163, 1169, 1174, 1199, 1214, 1222, 1241, 1254, 1273, 1288, 1295, 1305, 1310, 1327, 1328, 1336, 1355, 1365, 1371, 1390, 1392, 1397, 1420, 1427, 1476, 1489, 1490, 1499, 1504, 1506, 1511, 1527, 2925, 2969, 2981, 3013, 3024, 3026, 3036, 3039, 3042, 3050, 3062, 3065, 3067, 3084, 3086, 3091, 3098, 3126, 3549
Zero-point energy: 182.6 kcal/mol
Entropy at 298.15 K (vibrations below 60 cm^-1 counted as 60): 437.5 J/(mol K)
Rotational constants (GHz): 1.475, 0.474, 0.391

C1C[C@H]2[C@@H](CCc3nnno3)C[C@H]2N1, C9H14N4O:

Frequencies (harmonic, cm-1): 31, 55, 59, 82, 151, 192, 240, 267, 341, 346, 428, 446, 490, 574, 658, 660, 678, 691, 734, 747, 776, 817, 837, 870, 897, 908, 925, 939, 963, 971, 992, 1007, 1043, 1050, 1070, 1086, 1090, 1119, 1134, 1146, 1156, 1211, 1231, 1236, 1256, 1261, 1273, 1284, 1326, 1331, 1338, 1355, 1358, 1378, 1395, 1414, 1438, 1460, 1483, 1486, 1489, 1500, 1517, 1596, 3034, 3043, 3044, 3048, 3062, 3064, 3083, 3091, 3099, 3112, 3117, 3125, 3131, 3513
Zero-point energy: 148.5 kcal/mol
Entropy at 298.15 K (vibrations below 60 cm^-1 counted as 60): 454.7 J/(mol K)
Rotational constants (GHz): 1.388, 0.440, 0.402